Reaction thermochemistry (calculated, gas phase, 298.15 K, from a machine-learned potential, ±3 kJ/mol)

reaction: type; reaction enthalpy (kJ/mol); ΔG (kJ/mol)
CC (ethane) + [N-]=[N+]=CCCCC(F)(F)F → CC(C=[N+]=[N-])CCC(F)(F)F + C (methane): reverse of the exchange of groups with methane; -17; -13
CC(C=[N+]=[N-])C(Cl)CC(F)(F)F + Cl (hydrogen chloride) → CC(C=[N+]=[N-])CCC(F)(F)F + ClCl (chlorine): reverse of the chlorination of a saturated carbon; 121; 116
CC(C)C=[N+]=[N-] + CCC(F)(F)F → CC(C=[N+]=[N-])CCC(F)(F)F + C (methane): reverse of the exchange of groups with methane; -9; 1
[N-]=[N+]=CC(CCl)CCC(F)(F)F + Cl (hydrogen chloride) → CC(C=[N+]=[N-])CCC(F)(F)F + ClCl (chlorine): reverse of the chlorination of a saturated carbon; 117; 114
CCC(F)(F)F + O=C=CO → O=C=C(O)CC(F)(F)F + C (methane): reverse of the exchange of groups with methane; -9; -1
CCC(O)=C=O + FC(F)F (fluoroform) → O=C=C(O)CC(F)(F)F + C (methane): reverse of the exchange of groups with methane; -29; -21
O=C=C(O)C(Cl)C(F)(F)F + Cl (hydrogen chloride) → O=C=C(O)CC(F)(F)F + ClCl (chlorine): reverse of the chlorination of a saturated carbon; 106; 102
CC(=O)Nc1ccc(Cl)c(C=O)c1 + COc1conn1 → O=Cc1cc(NC(=O)COc2conn2)ccc1Cl + C (methane): reverse of the exchange of groups with methane; -13; 3
COC(O)c1cc(NC(=O)COc2conn2)ccc1Cl → O=Cc1cc(NC(=O)COc2conn2)ccc1Cl + CO (methanol): reverse of the addition of methanol to the carbonyl group; 34; -19
CN=Cc1cc(NC(=O)COc2conn2)ccc1Cl + O (water) → O=Cc1cc(NC(=O)COc2conn2)ccc1Cl + CN (methylamine): reverse of the imine formation with methylamine; 27; 21
Nc1ccc(Cl)c(C=O)c1 + O=C(O)COc1conn1 → O=Cc1cc(NC(=O)COc2conn2)ccc1Cl + O (water): reverse of the hydrolysis of the C(=O)-N bond; -15; -6
CC(C)C1CCN(SCCl)C1 + Cl (hydrogen chloride) → CSN1CCC(C(C)C)C1 + ClCl (chlorine): reverse of the chlorination of a saturated carbon; 113; 111
CC (ethane) + CCC1CCN(SC)C1 → CSN1CCC(C(C)C)C1 + C (methane): reverse of the exchange of groups with methane; -19; -13
CCC (propane) + CSN1CCC(C)C1 → CSN1CCC(C(C)C)C1 + C (methane): reverse of the exchange of groups with methane; -19; -10
CSN1CC(C(C)C)CC1Cl + Cl (hydrogen chloride) → CSN1CCC(C(C)C)C1 + ClCl (chlorine): reverse of the chlorination of a saturated carbon; 153; 150
CC1(Cl)CCCCCC2CC(Cl)CCC21 + Cl (hydrogen chloride) → CC1(Cl)CCCCCC2CCCCC21 + ClCl (chlorine): reverse of the chlorination of a saturated carbon; 128; 127
C=C1CCCCCC2CCCCC12 + Cl (hydrogen chloride) → CC1(Cl)CCCCCC2CCCCC21: reverse of the loss of hydrogen chloride; -45; 4
CC1(O)CCCCCC2CCCCC21 + Cl (hydrogen chloride) → CC1(Cl)CCCCCC2CCCCC21 + O (water): reverse of the exchange of chlorine for hydroxyl; -26; -26
CC1(Cl)CCCCCC2CCC(Cl)CC21 + Cl (hydrogen chloride) → CC1(Cl)CCCCCC2CCCCC21 + ClCl (chlorine): reverse of the chlorination of a saturated carbon; 149; 148
CSC1(Cl)CCCCCC1 + Cl (hydrogen chloride) → CSC1CCCCCC1 + ClCl (chlorine): reverse of the chlorination of a saturated carbon; 135; 130
CS(=O)C1CCCCCC1 + O (water) → CSC1CCCCCC1 + OO (hydrogen peroxide): reverse of the oxidation of the sulfur atom with hydrogen peroxide; 221; 213
CSC1CCCC(Cl)CC1 + Cl (hydrogen chloride) → CSC1CCCCCC1 + ClCl (chlorine): reverse of the chlorination of a saturated carbon; 134; 131